Electron affinities of radicals, calculated (isolated molecules, 298.15 K, from a machine-learned potential, ±2 kJ/mol):

radical: anion, electron affinity (kJ/mol)
- [CH2]C(=O)Nc1cccc(Cc2ccccc2)n1: [CH2-]C(=O)Nc1cccc(Cc2ccccc2)n1, 200.6
- [CH2]C(=O)Nc1cccc(CO)n1: [CH2-]C(=O)Nc1cccc(CO)n1, 213.3
- CC(=O)Nc1cccc(C[O])n1: CC(=O)Nc1cccc(C[O-])n1, 221.4
- CC(=O)[N]c1cccc(Cc2ccccc2)n1: CC(=O)[N-]c1cccc(Cc2ccccc2)n1, 286.8
- CC(=O)[N]c1cccc(CO)n1: CC(=O)[N-]c1cccc(CO)n1, 302.3